Bonds broken and formed (calculated, isolated molecules, 298.15 K, bond dissociation enthalpies in kJ/mol, ±2 kJ/mol)

CC(=O)Nc1cc2nc3nnccc3nc2cn1 + N (ammonia) -> CC(N)=O (acetamide) + Nc1cc2nc3nnccc3nc2cn1
Broken: C-N in CC(=O)Nc1cc2nc3nnccc3nc2cn1 350.5, N-H in N (ammonia) 448.6
Formed: C-N in CC(N)=O (acetamide) 410.2, N-H in Nc1cc2nc3nnccc3nc2cn1 388.4
ΔH = 799.1 - 798.6 = 0.5 kJ/mol

Cc1cccc2ccc(F)cc12 + Br (hydrogen bromide) -> CBr (bromomethane) + Fc1ccc2ccccc2c1
Broken: C-C in Cc1cccc2ccc(F)cc12 435.1, Br-H in Br (hydrogen bromide) 364.7
Formed: C-Br in CBr (bromomethane) 293.5, C-H in Fc1ccc2ccccc2c1 473.9
ΔH = 799.8 - 767.4 = 32.4 kJ/mol

COCCCCCC(=O)OC + F (hydrogen fluoride) -> COC(=O)CCF + CCCOC
Broken: C-C in COCCCCCC(=O)OC 372.8, F-H in F (hydrogen fluoride) 570.3
Formed: C-F in COC(=O)CCF 469.8, C-H in CCCOC 425.1
ΔH = 943.1 - 894.9 = 48.2 kJ/mol